# Calculated electron affinities of radicals (isolated molecules, 298.15 K, ±1.9 kJ/mol)

radical: anion, electron affinity (kJ/mol)
- [CH2]S(=O)C=C(C)CCl: [CH2-]S(=O)C=C(C)CCl, 200